Calculated conformers (isolated molecules, atoms numbered as in the SMILES, hydrogens last, ±0.4 kJ/mol)

Cc1cc(C(C)C)c(S(N)(=O)=O)nc1NO

conformer	shape	relative energy (kJ/mol)
1	C3-C4-C5-C6 -55°; C4-C8-S9-N10 178°; C8-S9-N10-H28 63°; N13-C14-N15-O16 -125°; C14-N15-O16-H31 -128°	0.0
2	C3-C4-C5-C6 59°; C4-C8-S9-N10 -179°; C8-S9-N10-H28 114°; N13-C14-N15-O16 -12°; C14-N15-O16-H31 6°; hydrogen bond O16-H···N13 1.89 Å	7.2
3	C3-C4-C5-C6 -59°; C4-C8-S9-N10 -63°; C8-S9-N10-H28 132°; N13-C14-N15-O16 -13°; C14-N15-O16-H31 9°; hydrogen bond O16-H···N13 1.90 Å	10.8
4	C3-C4-C5-C6 -50°; C4-C8-S9-N10 -69°; C8-S9-N10-H28 -101°; N13-C14-N15-O16 -125°; C14-N15-O16-H31 -130°	14.9

CC#CC[C@H](N=O)C(=O)O

conformer	shape	relative energy (kJ/mol)
1	C3-C4-C5-N6 -67°; C4-C5-N6-O7 117°; C4-C5-C8-O9 -2°; C5-C8-O10-H17 -179°	0.0
2	C3-C4-C5-N6 -175°; C4-C5-N6-O7 0°; C4-C5-C8-O9 40°; C5-C8-O10-H17 -177°	0.3
3	C3-C4-C5-N6 176°; C4-C5-N6-O7 108°; C4-C5-C8-O9 -131°; C5-C8-O10-H17 179°	3.6
4	C3-C4-C5-N6 -65°; C4-C5-N6-O7 -118°; C4-C5-C8-O9 21°; C5-C8-O10-H17 -176°	4.0
5	C3-C4-C5-N6 61°; C4-C5-N6-O7 116°; C4-C5-C8-O9 -40°; C5-C8-O10-H17 178°	7.3

O=S(=O)(N[C@]12CCC[C@H]1CSC2)c1cccc2cc(F)ccc12

conformer	shape	relative energy (kJ/mol)
1	O1-S2-N4-C5 -21°; S2-N4-C5-C6 -60°; O1-S2-C13-C14 -3°	0.0
2	O1-S2-N4-C5 -154°; S2-N4-C5-C6 -57°; O1-S2-C13-C14 127°	0.7
3	O1-S2-N4-C5 176°; S2-N4-C5-C6 48°; O1-S2-C13-C14 137°	0.8
4	O1-S2-N4-C5 -175°; S2-N4-C5-C6 -45°; O1-S2-C13-C14 -138°	1.1
5	O1-S2-N4-C5 19°; S2-N4-C5-C6 -68°; O1-S2-C13-C14 3°	5.8

N#C[C@H]([SiH3])CC(=O)O

conformer	shape	relative energy (kJ/mol)
1	C2-C3-C5-C6 -163°; C3-C5-C6-O7 13°; C5-C6-O8-H15 -178°	0.0
2	C2-C3-C5-C6 72°; C3-C5-C6-O7 20°; C5-C6-O8-H15 -178°	0.3
3	C2-C3-C5-C6 -70°; C3-C5-C6-O7 -17°; C5-C6-O8-H15 178°	0.5
4	C2-C3-C5-C6 -60°; C3-C5-C6-O7 144°; C5-C6-O8-H15 -180°	5.1
5	C2-C3-C5-C6 -176°; C3-C5-C6-O7 -128°; C5-C6-O8-H15 180°	5.4

CN(C(F)F)[C@]1(OCc2ccccc2)CCC[C@H]2CCCCC[C@H]21

conformer	shape	relative energy (kJ/mol)
1	C1-N2-C3-F4 -54°; C1-N2-C6-O7 63°; N2-C6-O7-C8 47°; C6-O7-C8-C9 82°; O7-C8-C9-C10 -118°; N2 on C6 axial; O7 on C6 equatorial; C19 on C18 equatorial; C23 on C24 axial	0.0
2	C1-N2-C3-F4 -59°; C1-N2-C6-O7 -60°; N2-C6-O7-C8 -66°; C6-O7-C8-C9 -94°; O7-C8-C9-C10 -34°; N2 on C6 axial; O7 on C6 equatorial; C19 on C18 equatorial; C23 on C24 axial	2.5
3	C1-N2-C3-F4 56°; C1-N2-C6-O7 -61°; N2-C6-O7-C8 -53°; C6-O7-C8-C9 -171°; O7-C8-C9-C10 -99°; N2 on C6 axial; O7 on C6 equatorial; C19 on C18 equatorial; C23 on C24 axial	5.1
4	C1-N2-C3-F4 47°; C1-N2-C6-O7 -97°; N2-C6-O7-C8 53°; C6-O7-C8-C9 93°; O7-C8-C9-C10 60°; N2 on C6 axial; O7 on C6 equatorial; C19 on C18 equatorial; C23 on C24 axial	5.3
5	C1-N2-C3-F4 -45°; C1-N2-C6-O7 98°; N2-C6-O7-C8 -65°; C6-O7-C8-C9 177°; O7-C8-C9-C10 -15°; N2 on C6 axial; O7 on C6 equatorial; C19 on C18 equatorial; C23 on C24 axial	9.3

CN(C(F)F)[C@]1(OCc2ccccc2)CCC[C@H]2CCCCC[C@@H]21

conformer	shape	relative energy (kJ/mol)
1	C1-N2-C3-F4 -57°; C1-N2-C6-O7 -68°; N2-C6-O7-C8 -49°; C6-O7-C8-C9 108°; O7-C8-C9-C10 -137°; N2 on C6 axial; O7 on C6 equatorial; C19 on C18 equatorial; C23 on C24 equatorial	0.0
2	C1-N2-C3-F4 -50°; C1-N2-C6-O7 96°; N2-C6-O7-C8 -64°; C6-O7-C8-C9 176°; O7-C8-C9-C10 -85°; N2 on C6 axial; O7 on C6 equatorial; C19 on C18 equatorial; C23 on C24 equatorial	1.9
3	C1-N2-C3-F4 -69°; C1-N2-C6-O7 -74°; N2-C6-O7-C8 -180°; C6-O7-C8-C9 -175°; O7-C8-C9-C10 -17°; N2 on C6 axial; O7 on C6 equatorial; C19 on C18 equatorial; C23 on C24 equatorial	2.4
4	C1-N2-C3-F4 -65°; C1-N2-C6-O7 -66°; N2-C6-O7-C8 -79°; C6-O7-C8-C9 68°; O7-C8-C9-C10 -125°; N2 on C6 axial; O7 on C6 equatorial; C19 on C18 equatorial; C23 on C24 equatorial	9.7
5	C1-N2-C3-F4 53°; C1-N2-C6-O7 148°; N2-C6-O7-C8 -64°; C6-O7-C8-C9 173°; O7-C8-C9-C10 -165°	10.3